Calculated positions (bohr), relaxed molecules. Atoms in the order of the SMILES, hydrogens last

CS/C=C\C=N\CN

atom  x (bohr)  y (bohr)  z (bohr)
C1    1.414     -7.401    -1.358
S2    1.905     -4.154    -0.462
C3    -1.230    -3.240    -0.013
C4    -2.016    -0.878    0.492
C5    -0.341    1.287     0.688
N6    -1.189    3.481     1.220
C7    0.662     5.521     1.333
N8    0.068     7.592     -0.347
H9    0.450     -8.426    0.138
H10   3.278     -8.219    -1.636
H11   0.357     -7.525    -3.113
H12   -2.596    -4.760    -0.131
H13   -4.006    -0.524    0.785
H14   1.678     0.965     0.355
H15   0.668     6.240     3.263
H16   2.565     4.839     0.890
H17   -1.685    8.246     0.048
H18   0.018     6.961     -2.150

OOC/C=C\C1CC1

atom  x (bohr)  y (bohr)  z (bohr)
O1    -3.369    -3.677    1.324
O2    -3.711    -4.130    -1.347
C3    -1.629    -2.953    -2.597
C4    -1.818    -0.135    -2.528
C5    -0.476    1.393     -1.025
C6    1.468     0.662     0.819
C7    3.727     2.377     1.141
C8    1.756     2.269     3.163
H9    -4.079    -2.004    1.493
H10   -1.794    -3.650    -4.529
H11   0.126     -3.652    -1.784
H12   -3.216    0.702     -3.769
H13   -0.825    3.413     -1.156
H14   1.798     -1.334    1.072
H15   3.797     4.044     -0.033
H16   5.532     1.499     1.500
H17   2.209     1.311     4.903
H18   0.499     3.867     3.355

OB(O)c1ccncn1

atom  x (bohr)  y (bohr)  z (bohr)
O1    0.195     -3.094    -4.006
B2    -0.693    -0.939    -2.945
O3    -2.234    0.772     -4.111
C4    0.087     -0.292    -0.142
C5    -0.618    1.987     0.970
C6    0.139     2.427     3.442
N7    1.496     0.754     4.747
C8    2.079     -1.372    3.516
N9    1.463     -1.994    1.159
H10   -0.325    -3.392    -5.713
H11   -2.697    0.371     -5.812
H12   -1.721    3.355     -0.066
H13   -0.350    4.161     4.408
H14   3.180     -2.743    4.556

CC(=O)N(C(=O)O)c1ccc(C#N)cc1

atom  x (bohr)  y (bohr)  z (bohr)
C1    -4.468    -0.023    1.722
C2    -4.179    1.304     -0.767
O3    -5.992    2.273     -1.828
N4    -1.781    1.372     -1.802
C5    -1.165    2.565     -4.164
O6    0.970     2.535     -4.909
O7    -3.072    3.629     -5.348
C8    0.316     0.224     -0.524
C9    1.744     1.645     1.155
C10   3.765     0.540     2.403
C11   4.350     -1.992    1.944
C12   6.432     -3.150    3.242
N13   8.101     -4.091    4.298
C14   2.927     -3.406    0.233
C15   0.908     -2.287    -1.007
H16   -3.932    -2.002    1.557
H17   -6.432    0.129     2.285
H18   -3.255    0.826     3.148
H19   -4.620    3.383     -4.331
H20   1.280     3.610     1.465
H21   4.894     1.620     3.713
H22   3.413     -5.356    -0.121
H23   -0.199    -3.344    -2.359